**Bond lengths and angles, calculated (gas phase, atoms numbered as in the SMILES, hydrogens last)**

**CC(=O)N[C@]12CCCS[C@@H]1CCNC2**

bond: length (Å)
- C1-C2: 1.511
- C2=O3: 1.221
- C2-N4: 1.361
- N4-C5: 1.461
- C5-C6: 1.533
- C6-C7: 1.524
- C7-C8: 1.522
- C8-S9: 1.810
- S9-C10: 1.813
- C10-C11: 1.524
- C11-C12: 1.528
- C12-N13: 1.455
- N13-C14: 1.451
- C10-C5: 1.539
- C14-C5: 1.541
- C1-H15: 1.086
- C1-H16: 1.089
- C1-H17: 1.088
- N4-H18: 1.009
- C6-H19: 1.090
- C6-H20: 1.095
- C7-H21: 1.092
- C7-H22: 1.092
- C8-H23: 1.089
- C8-H24: 1.092
- C10-H25: 1.095
- C11-H26: 1.093
- C11-H27: 1.092
- C12-H28: 1.094
- C12-H29: 1.089
- N13-H30: 1.012
- C14-H31: 1.087
- C14-H32: 1.094

angle: value (degrees)
- C1-C2-O3: 121.6
- C1-C2-N4: 114.8
- O3-C2-N4: 123.6
- C2-N4-C5: 124.5
- N4-C5-C6: 111.4
- N4-C5-C10: 107.5
- N4-C5-C14: 110.3
- C6-C5-C10: 110.5
- C6-C5-C14: 109.7
- C10-C5-C14: 107.3
- C5-C6-C7: 113.6
- C6-C7-C8: 112.6
- C7-C8-S9: 112.7
- C8-S9-C10: 97.8

**CC(=O)N[C@]12CCCS[C@H]1CNCC2**

bond: length (Å)
- C1-C2: 1.511
- C2=O3: 1.221
- C2-N4: 1.359
- N4-C5: 1.464
- C5-C6: 1.537
- C6-C7: 1.524
- C7-C8: 1.520
- C8-S9: 1.811
- S9-C10: 1.814
- C10-C11: 1.524
- C11-N12: 1.456
- N12-C13: 1.458
- C13-C14: 1.520
- C10-C5: 1.541
- C14-C5: 1.537
- C1-H15: 1.088
- C1-H16: 1.089
- C1-H17: 1.086
- N4-H18: 1.008
- C6-H19: 1.089
- C6-H20: 1.092
- C7-H21: 1.092
- C7-H22: 1.092
- C8-H23: 1.091
- C8-H24: 1.089
- C10-H25: 1.093
- C11-H26: 1.099
- C11-H27: 1.089
- N12-H28: 1.011
- C13-H29: 1.089
- C13-H30: 1.099
- C14-H31: 1.092
- C14-H32: 1.088

angle: value (degrees)
- C1-C2-O3: 121.6
- C1-C2-N4: 114.8
- O3-C2-N4: 123.6
- C2-N4-C5: 124.7
- N4-C5-C6: 110.2
- N4-C5-C10: 106.2
- N4-C5-C14: 109.5
- C6-C5-C10: 112.1
- C6-C5-C14: 110.8
- C10-C5-C14: 107.9
- C5-C6-C7: 114.0
- C6-C7-C8: 112.5
- C7-C8-S9: 112.3
- C8-S9-C10: 99.8

**CC(=O)N[C@]12CCCS[C@@H]1CNCC2**

bond: length (Å)
- C1-C2: 1.512
- C2=O3: 1.221
- C2-N4: 1.359
- N4-C5: 1.462
- C5-C6: 1.534
- C6-C7: 1.524
- C7-C8: 1.522
- C8-S9: 1.811
- S9-C10: 1.812
- C10-C11: 1.523
- C11-N12: 1.455
- N12-C13: 1.461
- C13-C14: 1.518
- C10-C5: 1.540
- C14-C5: 1.534
- C1-H15: 1.086
- C1-H16: 1.088
- C1-H17: 1.090
- N4-H18: 1.009
- C6-H19: 1.090
- C6-H20: 1.094
- C7-H21: 1.092
- C7-H22: 1.092
- C8-H23: 1.092
- C8-H24: 1.089
- C10-H25: 1.092
- C11-H26: 1.100
- C11-H27: 1.090
- N12-H28: 1.011
- C13-H29: 1.099
- C13-H30: 1.089
- C14-H31: 1.088
- C14-H32: 1.092

angle: value (degrees)
- C1-C2-O3: 121.6
- C1-C2-N4: 114.7
- O3-C2-N4: 123.7
- C2-N4-C5: 124.7
- N4-C5-C6: 110.9
- N4-C5-C10: 107.6
- N4-C5-C14: 110.7
- C6-C5-C10: 110.1
- C6-C5-C14: 110.1
- C10-C5-C14: 107.4
- C5-C6-C7: 113.6
- C6-C7-C8: 112.7
- C7-C8-S9: 112.8
- C8-S9-C10: 97.2

**CC(=O)N[C@]12CCN[C@H](Cl)[C@]1(/C=N/O)[C@@H](S(N)(=O)=O)CCS2**

bond: length (Å)
- C1-C2: 1.511
- C2=O3: 1.215
- C2-N4: 1.371
- N4-C5: 1.453
- C5-C6: 1.536
- C6-C7: 1.516
- C7-N8: 1.458
- N8-C9: 1.401
- C9-Cl10: 1.887
- C9-C11: 1.555
- C11-C12: 1.517
- C12=N13: 1.271
- N13-O14: 1.403
- C11-C15: 1.553
- C15-S16: 1.829
- S16-N17: 1.629
- S16=O18: 1.425
- S16=O19: 1.428
- C15-C20: 1.534
- C20-C21: 1.519
- C21-S22: 1.800
- C11-C5: 1.582
- S22-C5: 1.825
- C1-H23: 1.088
- C1-H24: 1.089
- C1-H25: 1.086
- N4-H26: 1.008
- C6-H27: 1.088
- C6-H28: 1.089
- C7-H29: 1.096
- C7-H30: 1.088
- N8-H31: 1.009
- C9-H32: 1.081
- C12-H33: 1.082
- O14-H34: 0.960
- C15-H35: 1.090
- N17-H36: 1.009
- N17-H37: 1.014
- C20-H38: 1.090
- C20-H39: 1.092
- C21-H40: 1.089
- C21-H41: 1.090

angle: value (degrees)
- C1-C2-O3: 122.2
- C1-C2-N4: 113.8
- O3-C2-N4: 123.9
- C2-N4-C5: 124.7
- N4-C5-C6: 110.0
- N4-C5-C11: 109.0
- N4-C5-S22: 110.8
- C6-C5-C11: 111.1
- C6-C5-S22: 107.1
- C11-C5-S22: 108.8
- C5-C6-C7: 110.5
- C6-C7-N8: 109.2
- C7-N8-C9: 116.5
- N8-C9-Cl10: 112.4